## Bond dissociation enthalpy by substituent (computed, gas phase, 298.15 K, ±0.5 kcal/mol)

substituent	molecule	product	bond dissociation enthalpy (kcal/mol)
dimethylamino	C#Cc1cc(N(C)C)n[nH]1	C#CC1=CC(N(C)C)=N[N]1 + [H]	88.7
methylthio	C#Cc1cc(SC)n[nH]1	C#CC1=CC(SC)=N[N]1 + [H]	95.9
acetamido	C#Cc1cc(NC(C)=O)n[nH]1	C#CC1=CC(NC(C)=O)=N[N]1 + [H]	96.8
mercapto	C#Cc1cc(S)n[nH]1	C#CC1=CC(S)=N[N]1 + [H]	97.2
hydroxy	C#Cc1cc(O)n[nH]1	C#CC1=CC(O)=N[N]1 + [H]	97.5
phenyl	C#Cc1cc(-c2ccccc2)n[nH]1	C#CC1=CC(c2ccccc2)=N[N]1 + [H]	99.1
acetoxy	C#Cc1cc(OC(C)=O)n[nH]1	C#CC1=CC(OC(C)=O)=N[N]1 + [H]	100.4
benzyl	C#Cc1cc(Cc2ccccc2)n[nH]1	C#CC1=CC(Cc2ccccc2)=N[N]1 + [H]	102.3
ethyl	C#Cc1cc(CC)n[nH]1	C#CC1=CC(CC)=N[N]1 + [H]	102.4
isopropyl	C#Cc1cc(C(C)C)n[nH]1	C#CC1=CC(C(C)C)=N[N]1 + [H]	102.5
chloro	C#Cc1cc(Cl)n[nH]1	C#CC1=CC(Cl)=N[N]1 + [H]	102.5
bromo	C#Cc1cc(Br)n[nH]1	C#CC1=CC(Br)=N[N]1 + [H]	102.7
fluoro	C#Cc1cc(F)n[nH]1	C#CC1=CC(F)=N[N]1 + [H]	102.9
carbamoyl	C#Cc1cc(C(N)=O)n[nH]1	C#CC1=CC(C(N)=O)=N[N]1 + [H]	105.0
H	C#Cc1ccn[nH]1	C#CC1=CC=N[N]1 + [H]	105.1
cyano	C#Cc1cc(C#N)n[nH]1	C#CC1=CC(C#N)=N[N]1 + [H]	105.5
acetyl	C#Cc1cc(C(C)=O)n[nH]1	C#CC1=CC(C(C)=O)=N[N]1 + [H]	106.1
trifluoromethyl	C#Cc1cc(C(F)(F)F)n[nH]1	C#CC1=CC(C(F)(F)F)=N[N]1 + [H]	106.7
formyl	C#Cc1cc(C=O)n[nH]1	C#CC1=CC(C=O)=N[N]1 + [H]	106.7
nitro	C#Cc1cc([N+](=O)[O-])n[nH]1	C#CC1=CC([N+](=O)[O-])=N[N]1 + [H]	108.0

substituent	molecule	product	bond dissociation enthalpy (kcal/mol)
isopropyl	CC(C)c1cccc(CS)c1	CC(C)c1c[c]cc(CS)c1 + [H]	112.5
methylthio	CSc1cccc(CS)c1	CSc1c[c]cc(CS)c1 + [H]	112.6
H	SCc1ccccc1	SCc1c[c]ccc1 + [H]	112.7
azido	[N-]=[N+]=Nc1cccc(CS)c1	[N-]=[N+]=Nc1c[c]cc(CS)c1 + [H]	112.9
4-cyanophenyl	N#Cc1ccc(-c2cccc(CS)c2)cc1	N#Cc1ccc(-c2c[c]cc(CS)c2)cc1 + [H]	112.9
cyanomethyl	N#CCc1cccc(CS)c1	N#CCc1c[c]cc(CS)c1 + [H]	112.9
dimethoxyphosphoryloxy	COP(=O)(OC)Oc1cccc(CS)c1	COP(=O)(OC)Oc1c[c]cc(CS)c1 + [H]	112.9
nitroamino	O=[N+]([O-])Nc1cccc(CS)c1	O=[N+]([O-])Nc1c[c]cc(CS)c1 + [H]	113.2
nitrooxy	O=[N+]([O-])Oc1cccc(CS)c1	O=[N+]([O-])Oc1c[c]cc(CS)c1 + [H]	113.3
sulfooxy	O=S(=O)(O)Oc1cccc(CS)c1	O=S(=O)(O)Oc1c[c]cc(CS)c1 + [H]	113.3

substituent	molecule	product	bond dissociation enthalpy (kcal/mol)
formyl	NC(=O)CO[SiH2]C=O	[CH2]C(N)=O + [O][SiH2]C=O	89.1
isopropenyl	C=C(C)[SiH2]OCC(N)=O	C=C(C)[SiH2][O] + [CH2]C(N)=O	93.7
H	NC(=O)CO[SiH3]	[CH2]C(N)=O + [O][SiH3]	93.7
allyl	C=CC[SiH2]OCC(N)=O	C=CC[SiH2][O] + [CH2]C(N)=O	93.8
cyclopropyl	NC(=O)CO[SiH2]C1CC1	[CH2]C(N)=O + [O][SiH2]C1CC1	94.1
hydroxy	NC(=O)CO[SiH2]O	[CH2]C(N)=O + [O][SiH2]O	94.6
acetoxy	CC(=O)O[SiH2]OCC(N)=O	CC(=O)O[SiH2][O] + [CH2]C(N)=O	95.6
trifluoromethoxy	NC(=O)CO[SiH2]OC(F)(F)F	[CH2]C(N)=O + [O][SiH2]OC(F)(F)F	96.1